## Molecules in contact (calculated, gas phase, best geometry found, against the relaxed molecules far apart, ±0.004 eV)

| pair | interaction energy (eV) | closest contact |
| --- | --- | --- |
| CC(N)=O (acetamide) with Oc1ccccn1 (2-hydroxypyridine) | -0.632 | O···H 1.69 Å |
| C (methane) with CSSC (dimethyl disulfide) | -0.063 | H···H 2.61 Å |